A distorted molecule, calculated positions (Å), displacements from the relaxed shape (Å), forces (eV/Å, ±0.009) and work on the way back, half of force times distance (eV). Atoms in the order of the SMILES, hydrogens last

COCC[C@@H](O)c1ccc(C#N)cc1

atom x y z dx dy dz Fx Fy Fz work
C1 0.475 3.626 2.759 0.000 0.000 0.000 -0.031 -0.005 -0.002 0.000
O2 0.014 2.637 1.861 0.000 0.000 0.000 0.009 0.010 0.001 0.000
C3 0.974 2.345 0.859 0.000 0.000 0.000 -0.004 0.011 0.021 0.000
C4 0.426 1.271 -0.057 0.000 0.000 0.000 0.009 -0.023 0.001 0.000
C5 0.132 -0.045 0.667 0.000 0.000 0.000 0.209 0.015 0.016 0.000
O6 -0.956 0.084 1.557 0.000 0.000 0.000 -0.041 -0.041 -0.050 0.000
C7 -0.181 -1.135 -0.326 0.000 0.000 0.000 0.714 1.136 1.037 0.000
C8 0.857 -1.738 -1.037 0.000 0.000 0.000 0.170 0.039 -0.004 0.000
C9 0.593 -2.703 -1.995 0.000 0.000 0.000 1.479 -0.477 -0.621 0.000
C10 -0.727 -3.082 -2.245 0.000 0.000 0.000 6.156 -2.204 -2.922 0.000
C11 -1.008 -4.082 -3.235 0.000 0.000 0.000 -0.551 0.303 0.360 0.000
N12 -1.232 -4.886 -4.037 0.000 0.000 0.000 0.097 0.038 0.031 0.000
C13 -1.465 -2.402 -1.471 0.306 0.092 0.059 -14.382 -4.755 -3.229 2.514
C14 -1.495 -1.524 -0.574 0.000 0.000 0.000 2.778 5.229 5.034 0.000
H15 1.380 3.296 3.275 0.000 0.000 0.000 0.013 -0.005 0.000 0.000
H16 -0.313 3.796 3.486 0.000 0.000 0.000 0.002 0.000 -0.001 0.000
H17 0.687 4.558 2.230 0.000 0.000 0.000 0.005 -0.003 -0.002 0.000
H18 1.200 3.254 0.292 0.000 0.000 0.000 -0.001 0.007 -0.003 0.000
H19 1.903 2.004 1.334 0.000 0.000 0.000 -0.006 -0.004 -0.009 0.000
H20 1.161 1.091 -0.843 0.000 0.000 0.000 0.001 0.001 -0.006 0.000
H21 -0.493 1.617 -0.533 0.000 0.000 0.000 -0.006 0.013 -0.009 0.000
H22 1.035 -0.341 1.219 0.000 0.000 0.000 0.016 0.018 0.024 0.000
H23 -0.861 0.943 1.986 0.000 0.000 0.000 -0.010 0.002 0.002 0.000
H24 1.882 -1.451 -0.838 0.000 0.000 0.000 -0.034 -0.011 -0.004 0.000
H25 1.398 -3.171 -2.544 0.000 0.000 0.000 0.189 0.065 0.048 0.000
H26 -2.788 -2.799 -1.723 0.000 0.000 0.000 3.397 1.005 0.623 0.000
H27 -2.292 -1.069 -0.007 0.000 0.000 0.000 -0.180 -0.359 -0.333 0.000

Sum of the work: 2.514 eV. Energy above the relaxed shape: 2.919 eV